Isomers (calculated, gas phase, 298.15 K)

C9H11Cl (±0.5 kcal/mol):

| isomer | enthalpy above the lowest of these (kcal/mol) |
| --- | --- |
| C#CCCC[C@@H](Cl)CC#C | 82.0 |
| C#CCCC[C@@H](Cl)C#CC | 81.3 |
| CC#CCC[C@@H](Cl)C#CC | 77.1 |
| Cc1ccc(CCCl)cc1 | 0.0 |

C9H11N (±0.5 kcal/mol):

| isomer | enthalpy above the lowest of these (kcal/mol) |
| --- | --- |
| N#CC=C=CCC1CCC1 | 60.7 |
| N#C[C@@H]1C[C@H]1/C=C/C1CC1 | 55.1 |
| C#Cc1ccc(C(C)C)[nH]1 | 36.6 |
| C/C=C/C=C/C=C/CC#N | 33.4 |
| CC/C=C/C=C/C=C\C#N | 32.1 |
| C=Cc1ccc(C2CC2)[nH]1 | 31.7 |
| C=CCc1ccc(C=C)[nH]1 | 25.4 |
| c1ccc(C[C@@H]2CN2)cc1 | 23.5 |
| Nc1ccccc1C1CC1 | 13.1 |
| C/N=C/c1ccc(C)cc1 | 6.1 |
| CN1CCc2ccccc21 | 1.7 |
| c1ccc2c(c1)CCNC2 | 0.0 |

C10H19N2OP (±0.2 kcal/mol):

| isomer | enthalpy above the lowest of these (kcal/mol) |
| --- | --- |
| CP(C)N1CCC[C@@H](C[C@H](O)C#N)C1 | 0.3 |
| CP(C)N1CCC[C@@H](C[C@@H](O)C#N)C1 | 0.0 |

C8H8O2 (±0.2 kcal/mol):

| isomer | enthalpy above the lowest of these (kcal/mol) |
| --- | --- |
| C#C[C@@H](C=O)/C=C\C(C)=O | 1.2 |
| C#C[C@@H](C=O)/C=C/C(C)=O | 0.0 |